**Geometry and vibrations, computed (gas phase, Å, at the energy minimum)**

**COc1nscc1C(=O)N/C(=N/c1ccccc1)NO, C12H12N4O3S**

32
C12H12N4O3S
C 2.81 -3.30 1.10
O 2.39 -2.22 0.26
C 3.04 -2.09 -0.90
N 4.02 -2.89 -1.23
S 4.58 -2.45 -2.72
C 3.50 -1.17 -2.93
C 2.68 -1.07 -1.84
C 1.62 -0.04 -1.77
O 1.45 0.74 -2.70
N 0.89 -0.05 -0.61
C -0.29 0.63 -0.30
N -1.04 0.07 0.58
C -2.17 0.78 1.04
C -2.04 1.94 1.81
C -3.17 2.58 2.30
C -4.44 2.08 2.03
C -4.57 0.93 1.27
C -3.45 0.27 0.78
N -0.58 1.76 -1.03
O 0.49 2.66 -1.21
H 2.18 -3.24 1.98
H 2.66 -4.25 0.59
H 3.86 -3.19 1.36
H 3.47 -0.55 -3.81
H 1.09 -0.80 0.04
H -1.05 2.32 2.03
H -3.05 3.48 2.90
H -5.31 2.59 2.41
H -5.55 0.53 1.05
H -3.54 -0.63 0.19
H -1.36 2.28 -0.64
H 0.89 2.32 -2.03

Vibrational wavenumbers, cm⁻¹: 21, 28, 46, 48, 72, 103, 104, 137, 170, 190, 202, 216, 224, 263, 270, 309, 319, 386, 412, 414, 444, 487, 509, 548, 582, 602, 618, 626, 663, 685, 705, 710, 727, 748, 763, 779, 790, 833, 852, 861, 867, 901, 923, 930, 956, 985, 1001, 1016, 1043, 1047, 1086, 1094, 1120, 1171, 1187, 1189, 1213, 1234, 1258, 1284, 1307, 1349, 1416, 1423, 1427, 1439, 1482, 1495, 1503, 1510, 1522, 1534, 1567, 1596, 1624, 1647, 1711, 1729, 3064, 3148, 3177, 3184, 3184, 3193, 3201, 3210, 3251, 3540, 3576, 3602
Zero-point energy: 632 kJ/mol
Entropy at 298.15 K (vibrations below 60 cm^-1 counted as 60): 576.0 J/(mol K)
Rotational constants (GHz): 0.752, 0.137, 0.123

**COc1nsnc1C(=O)OC[C@H](CCO)[C@H](N)C[C@@H]1NCCCS1, C14H24N4O4S2**

48
C14H24N4O4S2
C -3.21 -1.95 1.77
O -2.81 -0.61 1.46
C -2.55 0.16 2.51
N -2.76 -0.17 3.76
S -2.23 1.07 4.67
N -1.70 2.06 3.49
C -1.94 1.45 2.35
C -1.58 2.02 1.02
O -2.29 1.92 0.06
O -0.37 2.57 1.04
C 0.15 3.03 -0.23
C 1.26 2.12 -0.74
C 1.89 2.79 -1.97
C 3.04 3.73 -1.65
O 2.55 4.82 -0.88
C 0.83 0.68 -1.08
N -0.27 0.57 -2.04
C 0.51 -0.18 0.16
C 0.70 -1.67 -0.08
N -0.35 -2.20 -0.93
C -0.10 -3.58 -1.34
C -0.18 -4.52 -0.15
C 0.86 -4.19 0.91
S 0.69 -2.50 1.54
H -3.30 -2.45 0.81
H -2.45 -2.44 2.38
H -4.16 -1.95 2.30
H -0.67 3.10 -0.94
H 0.55 4.03 -0.04
H 2.02 2.06 0.05
H 1.14 3.34 -2.54
H 2.29 2.02 -2.64
H 3.81 3.18 -1.10
H 3.48 4.09 -2.59
H 3.28 5.39 -0.66
H 1.71 0.23 -1.55
H -1.12 0.94 -1.64
H -0.07 1.10 -2.88
H -0.52 -0.05 0.47
H 1.16 0.13 0.98
H 1.70 -1.85 -0.51
H -0.47 -1.58 -1.72
H -0.85 -3.85 -2.08
H 0.89 -3.69 -1.81
H -1.18 -4.45 0.29
H -0.03 -5.55 -0.49
H 1.87 -4.31 0.50
H 0.77 -4.84 1.77

Vibrational wavenumbers, cm⁻¹: 18, 26, 27, 38, 50, 60, 79, 89, 111, 116, 121, 122, 140, 159, 170, 178, 211, 216, 228, 240, 264, 276, 282, 299, 325, 339, 352, 372, 374, 383, 408, 421, 449, 490, 502, 521, 535, 574, 590, 618, 640, 695, 724, 741, 762, 793, 804, 814, 839, 859, 862, 866, 878, 896, 906, 927, 943, 954, 982, 992, 1012, 1023, 1046, 1049, 1060, 1076, 1091, 1104, 1117, 1147, 1150, 1167, 1174, 1187, 1189, 1200, 1220, 1227, 1234, 1252, 1256, 1285, 1299, 1307, 1315, 1318, 1326, 1327, 1350, 1365, 1373, 1379, 1381, 1390, 1402, 1408, 1424, 1432, 1447, 1459, 1470, 1472, 1475, 1485, 1495, 1499, 1502, 1506, 1510, 1518, 1528, 1574, 1666, 1775, 2910, 2920, 2996, 3003, 3022, 3026, 3032, 3035, 3047, 3055, 3058, 3072, 3084, 3090, 3095, 3106, 3127, 3139, 3169, 3181, 3470, 3477, 3568, 3859
Zero-point energy: 1045 kJ/mol
Entropy at 298.15 K (vibrations below 60 cm^-1 counted as 60): 707.2 J/(mol K)
Rotational constants (GHz): 0.213, 0.171, 0.112

**COc1nsnc1C(=O)OC[C@H](CCO)[C@@H](N)C[C@H]1NCCCS1, C14H24N4O4S2**

48
C14H24N4O4S2
C 5.57 3.71 3.49
O 4.77 2.78 2.74
C 3.47 3.02 2.76
N 2.93 4.04 3.39
S 1.32 3.94 3.15
N 1.27 2.60 2.24
C 2.51 2.19 2.09
C 2.84 0.98 1.29
O 3.96 0.65 1.00
O 1.73 0.32 0.92
C 1.96 -0.85 0.12
C 0.62 -1.48 -0.18
C 0.83 -2.81 -0.93
C 1.45 -2.76 -2.32
O 0.60 -2.25 -3.32
C -0.36 -0.46 -0.80
N 0.21 0.18 -1.99
C -1.69 -1.11 -1.14
C -2.76 -0.17 -1.73
N -4.03 -0.83 -2.02
C -4.73 -1.36 -0.86
C -5.18 -0.23 0.07
C -3.99 0.55 0.61
S -3.05 1.32 -0.74
H 5.45 4.71 3.09
H 5.28 3.69 4.53
H 6.59 3.37 3.36
H 2.60 -1.54 0.67
H 2.51 -0.56 -0.78
H 0.17 -1.73 0.79
H -0.13 -3.33 -1.00
H 1.47 -3.43 -0.30
H 1.69 -3.79 -2.62
H 2.40 -2.22 -2.30
H 0.46 -1.31 -3.09
H -0.55 0.29 -0.03
H 1.05 0.69 -1.74
H -0.43 0.89 -2.33
H -2.08 -1.58 -0.24
H -1.53 -1.90 -1.88
H -2.40 0.23 -2.68
H -3.85 -1.58 -2.68
H -4.14 -2.08 -0.28
H -5.61 -1.89 -1.23
H -5.74 -0.66 0.90
H -5.83 0.44 -0.48
H -4.31 1.37 1.24
H -3.33 -0.09 1.20

Vibrational wavenumbers, cm⁻¹: 6, 11, 20, 31, 37, 48, 71, 76, 91, 114, 125, 147, 157, 180, 183, 204, 208, 224, 244, 250, 274, 293, 308, 322, 334, 342, 354, 384, 397, 404, 452, 463, 470, 495, 524, 538, 582, 593, 621, 638, 657, 697, 709, 750, 765, 781, 804, 813, 829, 851, 857, 873, 883, 902, 920, 935, 968, 973, 980, 994, 1008, 1026, 1044, 1050, 1056, 1066, 1078, 1090, 1126, 1148, 1156, 1159, 1178, 1186, 1197, 1202, 1213, 1224, 1240, 1264, 1272, 1283, 1290, 1306, 1314, 1320, 1322, 1335, 1367, 1371, 1382, 1384, 1393, 1411, 1413, 1418, 1427, 1440, 1449, 1469, 1476, 1480, 1490, 1498, 1498, 1499, 1509, 1514, 1516, 1518, 1526, 1563, 1668, 1785, 2958, 2994, 3014, 3024, 3034, 3036, 3039, 3043, 3051, 3058, 3061, 3081, 3086, 3087, 3091, 3095, 3108, 3109, 3138, 3182, 3492, 3515, 3521, 3562
Zero-point energy: 1048 kJ/mol
Entropy at 298.15 K (vibrations below 60 cm^-1 counted as 60): 701.1 J/(mol K)
Rotational constants (GHz): 0.291, 0.102, 0.080

**COc1nsnc1NN, C3H6N4OS**

15
C3H6N4OS
C 0.24 2.43 -1.26
O -0.32 1.20 -0.77
C 0.51 0.49 -0.00
N 1.74 0.81 0.30
S 2.33 -0.41 1.25
N 0.98 -1.37 1.27
C 0.06 -0.77 0.56
N -1.21 -1.24 0.39
N -1.47 -2.59 0.68
H 1.12 2.22 -1.87
H 0.51 3.07 -0.43
H -0.55 2.88 -1.86
H -1.66 -0.93 -0.46
H -0.63 -3.13 0.51
H -1.65 -2.65 1.68

Vibrational wavenumbers, cm⁻¹: 95, 141, 158, 172, 202, 246, 268, 361, 368, 533, 543, 578, 624, 681, 761, 785, 886, 932, 985, 1062, 1181, 1188, 1225, 1282, 1358, 1394, 1466, 1496, 1510, 1518, 1568, 1614, 1706, 3057, 3137, 3178, 3462, 3552, 3611
Zero-point energy: 292 kJ/mol
Entropy at 298.15 K (vibrations below 60 cm^-1 counted as 60): 388.9 J/(mol K)
Rotational constants (GHz): 1.820, 1.333, 0.778

**COc1nsnc1NNC(F)(F)F, C4H5F3N4OS**

18
C4H5F3N4OS
C 2.74 -1.27 -1.57
O 1.58 -0.54 -1.19
C 1.20 -0.70 0.08
N 1.80 -1.45 0.96
S 0.96 -1.29 2.37
N -0.19 -0.22 1.85
C 0.05 0.01 0.58
N -0.73 0.83 -0.21
N -1.64 1.66 0.46
C -2.97 1.18 0.32
F -3.75 1.91 1.11
F -3.14 -0.11 0.65
F -3.37 1.31 -0.94
H 2.91 -1.04 -2.61
H 2.57 -2.34 -1.44
H 3.59 -0.97 -0.96
H -0.21 1.33 -0.91
H -1.41 1.70 1.45

Vibrational wavenumbers, cm⁻¹: 44, 52, 58, 116, 143, 171, 198, 228, 286, 302, 360, 433, 456, 530, 548, 561, 600, 614, 634, 674, 735, 761, 788, 813, 893, 918, 958, 1058, 1162, 1187, 1205, 1225, 1250, 1280, 1344, 1399, 1464, 1496, 1509, 1514, 1549, 1567, 1615, 3058, 3139, 3181, 3492, 3587
Zero-point energy: 306 kJ/mol
Entropy at 298.15 K (vibrations below 60 cm^-1 counted as 60): 461.6 J/(mol K)
Rotational constants (GHz): 1.321, 0.397, 0.328